**Electron affinities of radicals (computed, isolated molecules, 298.15 K, ±0.5 kcal/mol)**

| radical | anion | electron affinity (kcal/mol) |
| --- | --- | --- |
| [NH]Cc1cocn1 | [NH-]Cc1cocn1 | 20.7 |
| [C]#CN1CC(C#N)CC1=O | [C-]#CN1CC(C#N)CC1=O | 74.3 |
| C#CN1C[C](C#N)CC1=O | C#CN1C[C-](C#N)CC1=O | 46.8 |
| C#CN1CC(C#N)[CH]C1=O | C#CN1CC(C#N)[CH-]C1=O | 59.2 |
| [CH2]C(=O)NCNC(=O)CN(C)C | [CH2-]C(=O)NCNC(=O)CN(C)C | 42.0 |
| CC(=O)[N]CNC(=O)CN(C)C | CC(=O)[N-]CNC(=O)CN(C)C | 70.5 |
| CC(=O)NC[N]C(=O)CN(C)C | CC(=O)NC[N-]C(=O)CN(C)C | 75.7 |
| CC(=O)NCNC(=O)[CH]N(C)C | CC(=O)NCNC(=O)[CH-]N(C)C | 36.3 |